Enthalpies of isomers (calculated, gas phase, 298.15 K, ±0.2 kcal/mol)

C19H26F2N2O:

isomer: enthalpy above the lowest of these (kcal/mol)
- CCC[C@@](C)(c1cc(C)cc(C#N)c1)[C@H](C(=O)CC(F)F)N(C)C: 0.0
- CCC[C@@](C)(c1cc(C)cc(C#N)c1)[C@@H](C(=O)CC(F)F)N(C)C: 0.4

C9H8N2O:

- N#CC/C(=N\O)c1ccccc1: 0.0
- N#CC/C(=N/O)c1ccccc1: 2.0

C5H11NO2Si:

- CN(/C=C/[SiH3])CC(=O)O: 0.0
- CN(/C=C\[SiH3])CC(=O)O: 3.6